Calculated positions (Å) and forces (eV/Å, ±0.009), distorted molecules. Atoms in the order of the SMILES, hydrogens last

CC(=O)O/C=C/[C@@H]1C[C@H]1c1cccs1:

Energy above the relaxed shape: 2.726 eV

atom x y z Fx Fy Fz
C1 -3.576 3.172 -2.842 4.406 -8.344 -1.656
C2 -2.709 2.767 -1.612 -1.418 -0.979 -5.070
O3 -2.967 3.179 -0.567 -0.165 1.434 4.444
O4 -1.771 1.820 -1.919 0.309 0.536 0.816
C5 -0.927 1.501 -0.845 -0.322 0.361 1.059
C6 0.051 0.621 -1.052 0.757 -0.444 -2.832
C7 1.041 0.166 -0.069 -4.704 2.102 3.981
C8 2.412 -0.086 -0.324 0.335 -1.398 1.863
C9 1.414 -1.250 -0.035 1.392 -0.069 0.213
C10 1.498 -2.006 1.239 0.037 0.376 -0.590
C11 0.608 -2.090 2.225 3.344 -3.265 3.749
C12 1.166 -2.986 3.439 -1.014 2.346 -5.000
C13 2.359 -3.546 3.097 -3.819 4.026 -2.600
S14 2.856 -2.938 1.567 2.227 -1.218 -0.251
H15 -4.041 2.110 -3.278 0.787 2.679 1.371
H16 -4.260 3.813 -2.631 -4.090 4.037 1.324
H17 -2.912 3.378 -3.649 0.347 0.845 -0.612
H18 -1.166 2.017 0.147 0.369 -0.897 -1.687
H19 0.222 0.225 -2.146 -0.577 0.771 2.113
H20 0.709 0.556 0.999 1.038 -0.622 -2.096
H21 3.075 0.100 0.495 0.539 0.228 -0.109
H22 2.672 0.082 -1.297 1.237 0.109 -2.161
H23 1.164 -1.820 -0.885 -0.308 -0.579 -0.868
H24 -0.249 -1.571 2.241 -3.039 1.596 0.254
H25 0.515 -3.127 4.228 -0.675 -0.533 1.768
H26 2.857 -4.137 3.692 3.009 -3.100 2.575

CC(=O)O/C=C/CC(N)=O:

Energy above the relaxed shape: 5.597 eV

atom x y z Fx Fy Fz
C1 1.538 -3.074 1.859 -1.374 7.521 1.012
C2 0.593 -2.392 0.778 2.995 -4.189 -2.632
O3 0.343 -3.084 -0.322 0.241 4.849 5.571
O4 0.435 -0.944 1.119 -0.221 -5.859 -2.672
C5 -0.338 -0.570 0.060 -2.768 9.600 2.055
C6 -0.819 0.810 0.253 1.718 -4.837 -1.119
C7 -1.695 1.568 -0.740 6.368 5.740 7.080
C8 -0.736 2.684 -1.348 -14.838 4.100 -1.271
N9 0.408 2.478 -1.606 12.768 -3.650 -1.016
O10 -1.448 3.735 -1.823 3.424 -3.583 2.182
H11 2.476 -2.210 1.917 -2.439 -2.858 -0.025
H12 0.879 -2.837 2.780 1.582 -0.995 -0.841
H13 1.818 -4.048 1.691 0.441 -1.953 -0.476
H14 -0.721 -1.126 -0.724 -0.055 -1.768 -1.002
H15 -0.325 1.276 1.104 -0.451 0.319 -0.050
H16 -1.986 0.898 -1.336 -3.246 -4.284 -5.182
H17 -2.282 2.212 -0.088 -1.187 -0.526 -0.827
H18 1.044 1.628 -1.265 -2.564 2.272 -0.735
H19 0.971 3.186 -2.058 -0.393 0.100 -0.052